# Computed conformers of O=C(Nc1ncccn1)c1cnccn1 (gas phase, atoms numbered as in the SMILES, hydrogens last, machine-learned potential, ±0.1 kcal/mol)

conformer: shape | energy above the lowest (kcal/mol)
1: O1-C2-N3-C4 0°; C2-N3-C4-N5 -180°; O1-C2-C10-C11 0° | 0.00
2: O1-C2-N3-C4 -158°; C2-N3-C4-N5 -168°; O1-C2-C10-C11 40° | 3.59